## Heats of reaction, computed (isolated molecules, 298.15 K, ±0.7 kcal/mol)

reaction                                                         type                                                       heat of reaction (kcal/mol)
NC(=O)C1CN(C(N)=O)C(Cl)CO1 + Cl = NC(=O)C1CN(C(N)=O)CCO1 + ClCl  reverse of the chlorination of a saturated carbon          30.3
N + NC(=O)N1CCOC(C(=O)O)C1 = NC(=O)C1CN(C(N)=O)CCO1 + O          reverse of the hydrolysis of the C(=O)-N bond              -5.8
COC(C)(O)C1CC1N(C)C = CC(=O)C1CC1N(C)C + CO                      reverse of the addition of methanol to the carbonyl group  6.5
CN(C)C1CC1C(C)(O)O = CC(=O)C1CC1N(C)C + O                        reverse of the hydration of the carbonyl group             6.0